# Computed conformers (gas phase, atoms numbered as in the SMILES, hydrogens last, machine-learned potential, ±0.004 eV)

## N#C[C@H]1CC[C@H]2CCOC[C@H]21

conformer	shape	energy above the lowest (eV)
1	C5 on C6 axial; C3 on C11 equatorial	0.000
2	C5 on C6 equatorial; C3 on C11 axial	0.087
3	differs in other angles	0.116
4	differs in other angles	0.143
5	differs in other angles	0.238

## N#C[C@H]1CC[C@H]2CCOC[C@@H]21

conformer	shape	energy above the lowest (eV)
1	C5 on C6 equatorial; C3 on C11 equatorial	0.000
2	differs in other angles	0.231

## N#C[C@H]1CC[C@@H]2CCOC[C@@H]21

conformer	shape	energy above the lowest (eV)
1	C5 on C6 equatorial; C3 on C11 axial	0.000
2	C5 on C6 axial; C3 on C11 equatorial	0.072
3	differs in other angles	0.188
4	differs in other angles	0.205

## N#C[C@H]1CC[C@H]2CNC[C@]2(F)[C@H]1C(=O)O

conformer	shape	energy above the lowest (eV)
1	C10-C12-C13-O14 -21°; C12-C13-O15-H28 180°; C2 on C3 axial; C7 on C6 equatorial; C9 on C10 equatorial; F11 on C10 axial; C13 on C12 equatorial	0.000
2	C10-C12-C13-O14 142°; C12-C13-O15-H28 -178°; C2 on C3 axial; C7 on C6 equatorial; C9 on C10 equatorial; F11 on C10 axial; C13 on C12 equatorial	0.013
3	C10-C12-C13-O14 -21°; C12-C13-O15-H28 180°; C2 on C3 axial; C7 on C6 equatorial; C9 on C10 equatorial; F11 on C10 axial; C13 on C12 equatorial	0.061
4	C10-C12-C13-O14 149°; C12-C13-O15-H28 -179°; C2 on C3 axial; C7 on C6 equatorial; C9 on C10 equatorial; F11 on C10 axial; C13 on C12 equatorial	0.071
5	C10-C12-C13-O14 -139°; C12-C13-O15-H28 2°; C2 on C3 axial; C7 on C6 equatorial; C9 on C10 equatorial; F11 on C10 axial; C13 on C12 equatorial	0.094

## N#C[C@H]1CC[C@H]2CNC[C@]2(F)[C@@H]1C(=O)O

conformer	shape	energy above the lowest (eV)
1	C10-C12-C13-O14 -89°; C12-C13-O15-H28 -179°; C2 on C3 axial; C7 on C6 equatorial; C9 on C10 equatorial; F11 on C10 axial; C13 on C12 axial	0.000
2	C10-C12-C13-O14 -83°; C12-C13-O15-H28 -179°; C2 on C3 axial; C7 on C6 equatorial; C9 on C10 equatorial; F11 on C10 axial; C13 on C12 axial	0.050
3	C10-C12-C13-O14 93°; C12-C13-O15-H28 180°; C2 on C3 axial; C7 on C6 equatorial; C9 on C10 equatorial; F11 on C10 axial; C13 on C12 axial	0.075
4	C10-C12-C13-O14 -89°; C12-C13-O15-H28 -178°	0.087
5	C10-C12-C13-O14 92°; C12-C13-O15-H28 179°	0.161

## N#C[C@H]1CC[C@H]2CNC[C@@]2(F)[C@H]1C(=O)O

conformer	shape	energy above the lowest (eV)
1	C10-C12-C13-O14 10°; C12-C13-O15-H28 -178°; C2 on C3 axial; C7 on C6 equatorial; C9 on C10 axial; F11 on C10 equatorial; C13 on C12 equatorial	0.000
2	C10-C12-C13-O14 171°; C12-C13-O15-H28 -179°; C2 on C3 axial; C7 on C6 equatorial; C9 on C10 axial; F11 on C10 equatorial; C13 on C12 equatorial	0.022
3	C10-C12-C13-O14 138°; C12-C13-O15-H28 2°; C2 on C3 axial; C7 on C6 equatorial; C9 on C10 axial; F11 on C10 equatorial; C13 on C12 equatorial	0.039
4	C10-C12-C13-O14 96°; C12-C13-O15-H28 179°; C2 on C3 equatorial; C7 on C6 axial; C9 on C10 equatorial; F11 on C10 axial; C13 on C12 axial	0.072
5	C10-C12-C13-O14 98°; C12-C13-O15-H28 -180°	0.094